Calculated positions (bohr), relaxed molecules. Atoms in no particular order

{"atoms": ["H", "H", "H", "H", "C", "O", "H", "H", "C", "H", "H", "H", "C", "C", "N", "C", "H", "N", "C"],
 "positions": [[3.856, 5.035, 1.608], [-4.72, -4.804, -1.276], [0.575, 4.992, 1.03], [1.889, 1.142, 3.393], [-3.962, -1.232, -0.07], [2.916, 4.294, -2.023], [2.86, -3.251, -0.378], [1.892, 3.038, -2.853], [-0.909, -4.266, -1.186], [-0.527, -6.228, -1.561], [4.124, 0.464, 0.992], [-5.907, -0.893, 0.431], [2.283, 1.308, 1.363], [0.921, -2.652, -0.549], [0.426, -0.044, -0.161], [-2.13, 0.379, 0.558], [-2.524, 2.084, 1.601], [-3.43, -3.426, -1.496], [2.366, 4.062, 0.575]]}

Bonds of each atom but hydrogen, with their lengths:
C5: H12 2.037, C16 2.519, N18 2.670
O6: H8 1.821, C19 2.666
C9: H10 2.034, C14 2.522, N18 2.675
C13: H4 2.075, H11 2.059, N15 2.757, C19 2.866
C14: H7 2.037, C9 2.522, N15 2.683
N15: C13 2.757, C14 2.683, C16 2.689
C16: C5 2.519, N15 2.689, H17 2.037
N18: H2 1.900, C5 2.670, C9 2.675
C19: H1 2.058, H3 2.069, O6 2.666, C13 2.866

Double bonds: C5=C16, C9=C14

SMILES: OCCN1C=CNC=C1

Atoms in the order of the SMILES: O6, C19, C13, N15, C16, C5, N18, C9, C14

---

{"atoms": ["H", "H", "C", "H", "C", "C", "C", "H", "C", "N", "C", "H", "C", "C", "H", "H", "C", "H", "H", "H", "H", "S", "C", "H", "S", "H", "C"],
 "positions": [[0.063, -3.016, 5.074], [-1.971, -3.26, -5.105], [2.052, 5.353, -0.375], [-5.943, -1.017, -4.038], [0.915, -3.063, 3.196], [-0.61, -3.269, -1.292], [-1.059, -2.572, 1.212], [3.789, -0.968, 1.138], [0.982, 3.212, -1.974], [4.475, 0.517, -4.21], [-4.582, -1.45, -2.577], [1.703, -4.951, 2.941], [3.104, -1.176, 3.066], [-3.301, -1.317, 1.793], [0.495, 6.409, 0.455], [3.181, 6.644, -1.518], [-5.056, -0.758, -0.086], [-0.282, 3.982, -3.41], [-3.669, -0.761, 3.726], [-0.137, 1.943, -0.795], [4.661, -1.79, 4.258], [4.191, 4.382, 2.128], [-2.354, -2.714, -3.176], [-6.785, 0.215, 0.397], [2.076, 1.926, 4.184], [1.131, -4.227, -1.778], [2.934, 1.72, -3.235]]}

Bonds of each atom but hydrogen, with their lengths:
C3: C9 2.878, H15 2.056, H16 2.061, S22 3.433
C5: H1 2.063, C7 2.841, H12 2.062, C13 2.893
C6: C7 2.638, C23 2.627, H26 2.046
C7: C5 2.841, C6 2.638, C14 2.634
C9: C3 2.878, H18 2.062, H20 2.062, C27 2.762
N10: C27 2.185
C11: H4 2.043, C17 2.628, C23 2.631
C13: C5 2.893, H8 2.057, H21 2.055, S25 3.454
C14: C7 2.634, C17 2.631, H19 2.045
C17: C11 2.628, C14 2.631, H24 2.042
S22: C3 3.433, S25 3.838
C23: H2 2.041, C6 2.627, C11 2.631
S25: C13 3.454, S22 3.838
C27: C9 2.762, N10 2.185

Triple bond: N10#C27
Aromatic bonds: C6:C7, C6:C23, C7:C14, C11:C17, C11:C23, C14:C17

SMILES: N#CCCSSCCc1ccccc1

Atoms in the order of the SMILES: N10, C27, C9, C3, S22, S25, C13, C5, C7, C6, C23, C11, C17, C14

---

{"atoms": ["C", "H", "C", "O", "O", "O", "H", "C", "H", "H", "H", "C", "C", "H", "H", "H", "O", "C", "H", "H", "C", "O", "C"],
 "positions": [[0.594, 6.406, 3.194], [0.762, -11.069, -2.733], [-0.721, 2.175, 3.317], [2.273, 5.955, 4.646], [-2.174, -0.264, -0.838], [1.036, 0.921, 1.745], [-1.89, 9.442, 2.31], [-0.034, -7.167, -2.763], [-2.476, -10.299, -2.989], [-0.405, -1.451, -4.813], [0.321, 8.724, -0.059], [-0.697, -9.761, -2.108], [0.063, 8.901, 1.973], [-0.904, -9.948, -0.071], [0.127, 2.209, 5.179], [2.812, -2.367, -5.148], [-1.131, 4.65, 2.425], [1.172, -2.419, -3.917], [1.344, 10.312, 2.725], [-2.539, 1.236, 3.251], [0.498, -5.015, -3.291], [1.939, -1.027, -1.71], [0.032, -0.142, -0.331]]}

Bonds of each atom but hydrogen, with their lengths:
C1: O4 2.265, C13 2.828, O17 2.579
C3: O6 2.670, H15 2.046, O17 2.663, H20 2.047
O4: C1 2.265
O5: C23 2.267
O6: C3 2.670, C23 2.539
C8: C12 2.756, C21 2.279
C12: H2 2.057, C8 2.756, H9 2.057, H14 2.056
C13: C1 2.828, H7 2.054, H11 2.056, H19 2.049
O17: C1 2.579, C3 2.663
C18: H10 2.056, H16 2.051, C21 2.754, O22 2.720
C21: C8 2.279, C18 2.754
O22: C18 2.720, C23 2.514
C23: O5 2.267, O6 2.539, O22 2.514

Double bonds: C1=O4, O5=C23
Triple bond: C8#C21

SMILES: CC#CCOC(=O)OCOC(C)=O

Atoms in the order of the SMILES: C12, C8, C21, C18, O22, C23, O5, O6, C3, O17, C1, C13, O4

---

{"atoms": ["H", "C", "H", "H", "H", "H", "O", "O", "H", "C", "C", "C", "C", "H", "H", "C", "O", "H", "H", "C"],
 "positions": [[-0.175, 3.622, -0.522], [0.075, 1.339, 2.902], [-2.972, -1.154, 3.855], [1.34, -2.427, -3.804], [2.662, 1.249, -6.475], [-3.117, 2.673, 0.703], [0.336, -2.746, 5.163], [3.242, 0.843, -2.517], [-2.903, -0.676, -2.233], [-1.173, 2.075, 0.384], [-0.955, -1.303, 3.368], [0.996, -0.533, -3.104], [1.778, 1.599, -4.665], [-0.355, 2.644, 4.43], [2.119, 1.229, 2.672], [-0.82, -2.443, 0.748], [-0.332, -4.635, 0.341], [0.826, 3.4, -4.463], [0.566, -4.399, 4.429], [-1.136, -0.357, -1.213]]}

Bonds of each atom but hydrogen, with their lengths:
C2: C10 2.905, C11 2.874, H14 2.055, H15 2.060
O7: C11 2.640, H19 1.823
O8: C12 2.699, C13 2.707
C10: H1 2.052, C2 2.905, H6 2.059, C20 2.910
C11: C2 2.874, H3 2.080, O7 2.640, C16 2.860
C12: H4 2.048, O8 2.699, C13 2.756, C20 2.855
C13: H5 2.045, O8 2.707, C12 2.756, H18 2.047
C16: C11 2.860, O17 2.282, C20 2.880
O17: C16 2.282
C20: H9 2.065, C10 2.910, C12 2.855, C16 2.880

Double bond: C16=O17

SMILES: O=C1[C@@H](O)CC[C@H]1[C@H]1CO1

Atoms in the order of the SMILES: O17, C16, C11, O7, C2, C10, C20, C12, C13, O8

---

{"atoms": ["C", "H", "O", "C", "O", "H", "C", "C", "H", "C", "H", "C", "H", "S", "H", "H", "H", "C", "C", "S", "H", "H"],
 "positions": [[3.327, 2.047, -1.451], [-5.545, 4.275, -0.278], [2.287, 0.718, 0.615], [-1.092, -0.264, 3.275], [3.319, -4.542, -0.419], [3.468, -6.443, -3.703], [-4.304, 3.007, 0.732], [2.834, -4.614, -3.005], [-7.133, 1.862, 3.398], [-3.575, 0.01, 4.055], [0.842, -4.338, -3.462], [-5.196, 1.653, 2.79], [5.361, 1.845, -1.278], [2.387, 0.841, -4.515], [2.8, 4.038, -1.392], [-4.248, -1.063, 5.656], [0.192, -1.527, 4.237], [-1.811, 2.749, -0.084], [-0.213, 1.116, 1.211], [4.592, -2.296, -4.853], [2.89, -2.874, 0.19], [-1.183, 3.796, -1.715]]}

Bonds of each atom but hydrogen, with their lengths:
C1: O3 2.668, H13 2.051, S14 3.424, H15 2.060
O3: C1 2.668, C19 2.601
C4: C10 2.617, H17 2.042, C19 2.634
O5: C8 2.632, H21 1.827
C7: H2 2.042, C12 2.620, C18 2.636
C8: O5 2.632, H6 2.058, H11 2.062, S20 3.447
C10: C4 2.617, C12 2.632, H16 2.041
C12: C7 2.620, H9 2.041, C10 2.632
S14: C1 3.424, S20 3.849
C18: C7 2.636, C19 2.626, H22 2.037
C19: O3 2.601, C4 2.634, C18 2.626
S20: C8 3.447, S14 3.849

Aromatic bonds: C4:C10, C4:C19, C7:C12, C7:C18, C10:C12, C18:C19

SMILES: OCSSCOc1ccccc1

Atoms in the order of the SMILES: O5, C8, S20, S14, C1, O3, C19, C4, C10, C12, C7, C18

---

{"atoms": ["C", "C", "H", "O", "C", "H", "Cl", "H", "H", "C", "O", "H", "H", "H", "H", "C", "H"],
 "positions": [[0.926, -1.183, -0.361], [2.268, 1.315, -0.863], [-3.773, -3.517, 3.562], [-0.85, 4.72, -0.666], [-1.189, -1.169, 1.545], [2.068, 4.762, -3.028], [-0.846, 2.064, -4.932], [0.124, -1.918, -2.118], [3.904, 0.904, -2.043], [0.783, 3.413, -2.169], [-2.188, 0.763, 2.293], [-1.602, 3.533, 0.52], [-0.565, -4.503, 3.697], [-2.303, -5.008, 0.915], [2.971, 2.118, 0.904], [-2.036, -3.709, 2.49], [2.307, -2.59, 0.254]]}

Bonds of each atom but hydrogen, with their lengths:
C1: C2 2.880, C5 2.847, H8 2.067, H17 2.065
C2: C1 2.880, H9 2.059, C10 2.883, H15 2.064
O4: C10 2.576, H12 1.839
C5: C1 2.847, O11 2.300, C16 2.839
Cl7: C10 3.480
C10: C2 2.883, O4 2.576, H6 2.052, Cl7 3.480
O11: C5 2.300
C16: H3 2.050, C5 2.839, H13 2.062, H14 2.059

Double bond: C5=O11

SMILES: CC(=O)CC[C@H](O)Cl

Atoms in the order of the SMILES: C16, C5, O11, C1, C2, C10, O4, Cl7

---

{"atoms": ["C", "C", "H", "F", "H", "F", "H", "C", "C", "O", "H", "F", "C", "H", "C", "O", "H", "C", "H", "S"],
 "positions": [[-1.771, 1.028, -3.16], [-0.22, -1.082, 5.306], [0.328, 4.382, 0.784], [-0.682, -3.304, 6.424], [3.851, 1.031, 2.974], [-1.906, 0.557, 6.188], [0.714, -3.097, 1.991], [-1.677, 0.216, -5.718], [0.835, 0.799, 0.932], [-0.345, 3.016, 1.776], [-3.147, 0.567, -7.087], [2.069, -0.316, 6.135], [0.504, -1.055, -6.259], [-3.324, 2.051, -2.323], [0.349, 0.369, -1.838], [3.47, 0.932, 1.199], [1.079, -1.852, -8.042], [-0.305, -1.376, 2.468], [-2.279, -1.62, 1.947], [2.46, -1.248, -3.694]]}

Bonds of each atom but hydrogen, with their lengths:
C1: C8 2.685, H14 2.039, C15 2.584
C2: F4 2.530, F6 2.511, F12 2.552, C18 2.854
F4: C2 2.530
F6: C2 2.511
C8: C1 2.685, H11 2.039, C13 2.582
C9: O10 2.649, C15 2.845, O16 2.652, C18 2.896
O10: H3 1.817, C9 2.649
F12: C2 2.552
C13: C8 2.582, H17 2.036, S20 3.231
C15: C1 2.584, C9 2.845, S20 3.243
O16: H5 1.818, C9 2.652
C18: C2 2.854, H7 2.056, C9 2.896, H19 2.056
S20: C13 3.231, C15 3.243

Aromatic bonds: C1:C8, C1:C15, C8:C13, C13:S20, C15:S20

SMILES: OC(O)(CC(F)(F)F)c1cccs1

Atoms in the order of the SMILES: O10, C9, O16, C18, C2, F12, F6, F4, C15, C1, C8, C13, S20

---

{"atoms": ["H", "H", "C", "H", "O", "H", "C", "H", "O", "C", "H", "H", "C", "N", "C", "H", "C", "O", "C", "H", "N", "H", "N", "B"],
 "positions": [[-3.648, 2.37, -3.156], [0.509, 4.806, -0.61], [-1.332, -0.41, -4.195], [0.853, 0.667, 8.655], [3.707, -5.159, -3.85], [2.377, 3.308, 7.873], [-1.443, -0.096, 4.415], [-1.996, -1.478, 5.818], [1.32, -3.968, -7.465], [-2.274, -0.345, 1.941], [4.498, -6.271, -5.041], [1.029, -1.853, -1.524], [-1.578, 1.417, 0.114], [-2.406, 1.133, -2.427], [-0.052, 3.446, 0.808], [-0.032, -2.786, -7.864], [0.077, 1.941, 5.121], [-2.055, -0.375, -6.399], [0.753, 3.719, 3.286], [-3.467, -1.914, 1.407], [0.806, 2.266, 7.626], [1.926, 5.311, 3.808], [0.555, -1.977, -3.36], [1.874, -3.742, -4.985]]}

Bonds of each atom but hydrogen, with their lengths:
C3: N14 2.581, O18 2.320, N23 2.591
O5: H11 1.811, B24 2.580
C7: H8 2.046, C10 2.622, C17 2.638
O9: H16 1.840, B24 2.551
C10: C7 2.622, C13 2.632, H20 2.042
C13: C10 2.632, N14 2.688, C15 2.632
N14: H1 1.898, C3 2.581, C13 2.688
C15: H2 2.043, C13 2.632, C19 2.620
C17: C7 2.638, C19 2.643, N21 2.629
O18: C3 2.320
C19: C15 2.620, C17 2.643, H22 2.045
N21: H4 1.902, H6 1.901, C17 2.629
N23: C3 2.591, H12 1.900, B24 2.738
B24: O5 2.580, O9 2.551, N23 2.738

Double bond: C3=O18
Aromatic bonds: C7:C10, C7:C17, C10:C13, C13:C15, C15:C19, C17:C19

SMILES: Nc1ccc(NC(=O)NB(O)O)cc1

Atoms in the order of the SMILES: N21, C17, C7, C10, C13, N14, C3, O18, N23, B24, O9, O5, C15, C19